**Proton affinities, calculated (gas phase, 298.15 K, ±0.02 eV)**

CCOC1CC1SC

ion formed: atom, proton affinity (eV)
CCOC1CC1[SH+]C: S, 8.928
CC[OH+]C1CC1SC: O, 8.764

C=CCN=CCO

C=CC[NH+]=CCO: N, 9.765

O=CCC(=O)c1cccc(F)c1

O=CCC(=[OH+])c1cccc(F)c1: O, 8.952